Enthalpies of isomers of C11H12FN (calculated, isolated molecules, 298.15 K, machine-learned potential, ±1 kJ/mol)

isomer	relative enthalpy (kJ/mol)
C=C[C@H](N/C=C/F)c1ccccc1	9.1
C=C[C@H](N/C=C\F)c1ccccc1	0.0